# Conformers (computed, isolated molecules, atoms numbered as in the SMILES, hydrogens last, from a machine-learned potential, ±0.1 kcal/mol)

## CC(=O)Nc1cccc(NCS)c1

conformer  shape                                                                                                energy above the lowest (kcal/mol)
1          C1-C2-N4-C5 176°; C2-N4-C5-C6 -174°; C8-C9-N10-C11 25°; C9-N10-C11-S12 67°; N10-C11-S12-H24 -63°     0.00
2          C1-C2-N4-C5 -177°; C2-N4-C5-C6 -178°; C8-C9-N10-C11 -162°; C9-N10-C11-S12 64°; N10-C11-S12-H24 75°   0.99
3          C1-C2-N4-C5 178°; C2-N4-C5-C6 -176°; C8-C9-N10-C11 164°; C9-N10-C11-S12 -173°; N10-C11-S12-H24 -66°  1.50
4          C1-C2-N4-C5 -176°; C2-N4-C5-C6 174°; C8-C9-N10-C11 -18°; C9-N10-C11-S12 -172°; N10-C11-S12-H24 -65°  1.79
5          C1-C2-N4-C5 -177°; C2-N4-C5-C6 -4°; C8-C9-N10-C11 -165°; C9-N10-C11-S12 63°; N10-C11-S12-H24 76°     1.85

## NS(=O)(=O)c1nnn(CN(/C=N/O)c2cnoc2)n1

conformer  shape                                                                                             energy above the lowest (kcal/mol)
1          H20-N1-S2-O3 -44°; N1-S2-C5-N6 -163°; N7-N8-C9-N10 112°; N8-C9-N10-C11 92°; C9-N10-C11-N12 -171°  0.00
2          H20-N1-S2-O3 3°; N1-S2-C5-N6 57°; N7-N8-C9-N10 -87°; N8-C9-N10-C11 78°; C9-N10-C11-N12 -163°      0.05
3          H20-N1-S2-O3 178°; N1-S2-C5-N6 150°; N7-N8-C9-N10 -89°; N8-C9-N10-C11 86°; C9-N10-C11-N12 -169°   0.13
4          H20-N1-S2-O3 5°; N1-S2-C5-N6 60°; N7-N8-C9-N10 75°; N8-C9-N10-C11 81°; C9-N10-C11-N12 4°          0.74
5          H20-N1-S2-O3 138°; N1-S2-C5-N6 67°; N7-N8-C9-N10 91°; N8-C9-N10-C11 90°; C9-N10-C11-N12 6°        0.82

## O=C(Cc1nonc1NO)c1cccc(COc2ccccc2)n1

conformer  shape                                                                                                                          energy above the lowest (kcal/mol)
1          O1-C2-C3-C4 96°; C2-C3-C4-N5 124°; N7-C8-N9-O10 134°; C8-N9-O10-H28 105°; O1-C2-C11-C12 -8°; hydrogen bond O10-H···O1 1.97 Å   0.00
2          O1-C2-C3-C4 -111°; C2-C3-C4-N5 75°; N7-C8-N9-O10 144°; C8-N9-O10-H28 124°; O1-C2-C11-C12 13°                                   0.07
3          O1-C2-C3-C4 99°; C2-C3-C4-N5 126°; N7-C8-N9-O10 133°; C8-N9-O10-H28 106°; O1-C2-C11-C12 -6°; hydrogen bond O10-H···O1 1.98 Å   0.13
4          O1-C2-C3-C4 -43°; C2-C3-C4-N5 103°; N7-C8-N9-O10 -139°; C8-N9-O10-H28 -132°; O1-C2-C11-C12 2°                                  1.07
5          O1-C2-C3-C4 -13°; C2-C3-C4-N5 -102°; N7-C8-N9-O10 145°; C8-N9-O10-H28 -45°; O1-C2-C11-C12 1°; hydrogen bond O10-H···O1 2.07 Å  2.99

## NCc1cccc(/C=C/CC2CC2)c1

conformer  shape                                                                                           energy above the lowest (kcal/mol)
1          H15-N1-C2-C3 58°; N1-C2-C3-C4 -84°; C6-C7-C8-C9 -164°; C8-C9-C10-C11 121°; C9-C10-C11-C12 152°  0.00
2          H15-N1-C2-C3 -57°; N1-C2-C3-C4 91°; C6-C7-C8-C9 8°; C8-C9-C10-C11 121°; C9-C10-C11-C12 82°      0.02
3          H15-N1-C2-C3 58°; N1-C2-C3-C4 -91°; C6-C7-C8-C9 17°; C8-C9-C10-C11 -117°; C9-C10-C11-C12 -83°   0.06
4          H15-N1-C2-C3 -58°; N1-C2-C3-C4 83°; C6-C7-C8-C9 163°; C8-C9-C10-C11 -4°; C9-C10-C11-C12 83°     0.20
5          H15-N1-C2-C3 57°; N1-C2-C3-C4 91°; C6-C7-C8-C9 14°; C8-C9-C10-C11 121°; C9-C10-C11-C12 -80°     0.40

## COC(=O)[C@@H](Cl)CF

conformer  shape                                                 energy above the lowest (kcal/mol)
1          C1-O2-C3-O4 2°; O2-C3-C5-Cl6 94°; C3-C5-C7-F8 68°     0.00
2          C1-O2-C3-O4 -1°; O2-C3-C5-Cl6 -72°; C3-C5-C7-F8 59°   0.50
3          C1-O2-C3-O4 2°; O2-C3-C5-Cl6 75°; C3-C5-C7-F8 174°    0.82
4          C1-O2-C3-O4 1°; O2-C3-C5-Cl6 -7°; C3-C5-C7-F8 -61°    1.51
5          C1-O2-C3-O4 -4°; O2-C3-C5-Cl6 -73°; C3-C5-C7-F8 171°  1.53

## C[S@@](=O)CC(=O)C[C@@H](O)c1ccccc1

conformer  shape                                                                                                                       energy above the lowest (kcal/mol)
1          C1-S2-C4-C5 -64°; S2-C4-C5-O6 92°; C4-C5-C7-C8 168°; C5-C7-C8-O9 62°; C7-C8-O9-H24 -63°; hydrogen bond O9-H···O6 2.10 Å     0.00
2          C1-S2-C4-C5 -35°; S2-C4-C5-O6 79°; C4-C5-C7-C8 70°; C5-C7-C8-O9 -74°; C7-C8-O9-H24 86°; hydrogen bond O9-H···O3 1.75 Å      0.52
3          C1-S2-C4-C5 -169°; S2-C4-C5-O6 -108°; C4-C5-C7-C8 47°; C5-C7-C8-O9 -71°; C7-C8-O9-H24 -24°; hydrogen bond O9-H···O3 1.85 Å  0.79
4          C1-S2-C4-C5 -57°; S2-C4-C5-O6 103°; C4-C5-C7-C8 124°; C5-C7-C8-O9 -51°; C7-C8-O9-H24 -43°; hydrogen bond O9-H···O3 1.85 Å   0.80